Computed conformers (gas phase, atoms numbered as in the SMILES, hydrogens last, machine-learned potential, ±0.004 eV)

C[C@H](c1cccc(COC(F)(F)F)c1S(C)(=O)=O)N1CCCNC1:

conformer: shape, ΔE (eV)
1: C1-C2-C3-C4 -79°; C6-C7-C8-O9 -117°; C7-C8-O9-C10 94°; C8-O9-C10-F11 -56°; C7-C14-S15-C16 -97°; C2 on N19 equatorial, 0.000
2: C1-C2-C3-C4 -18°; C6-C7-C8-O9 -113°; C7-C8-O9-C10 177°; C8-O9-C10-F11 176°; C7-C14-S15-C16 -90°; C2 on N19 equatorial, 0.013
3: C1-C2-C3-C4 -79°; C6-C7-C8-O9 -115°; C7-C8-O9-C10 69°; C8-O9-C10-F11 -75°; C7-C14-S15-C16 -97°; C2 on N19 equatorial, 0.087
4: C1-C2-C3-C4 -16°; C6-C7-C8-O9 -18°; C7-C8-O9-C10 -178°; C8-O9-C10-F11 -60°; C7-C14-S15-C16 -87°; C2 on N19 axial, 0.145
5: C1-C2-C3-C4 -85°; C6-C7-C8-O9 14°; C7-C8-O9-C10 180°; C8-O9-C10-F11 180°; C7-C14-S15-C16 77°; C2 on N19 equatorial, 0.196

C[C@H](c1cccc(CSc2ccccc2)c1)C1CCCCC1:

1: C1-C2-C3-C4 115°; C6-C7-C8-S9 -78°; C7-C8-S9-C10 -59°; C8-S9-C10-C11 -81°; C1-C2-C17-C18 -57°; C2 on C17 equatorial, 0.000
2: C1-C2-C3-C4 -34°; C6-C7-C8-S9 -73°; C7-C8-S9-C10 -56°; C8-S9-C10-C11 -81°; C1-C2-C17-C18 -66°; C2 on C17 equatorial, 0.000
3: C1-C2-C3-C4 -63°; C6-C7-C8-S9 -111°; C7-C8-S9-C10 52°; C8-S9-C10-C11 -104°; C1-C2-C17-C18 -59°; C2 on C17 equatorial, 0.011
4: C1-C2-C3-C4 -24°; C6-C7-C8-S9 -112°; C7-C8-S9-C10 49°; C8-S9-C10-C11 -99°; C1-C2-C17-C18 64°; C2 on C17 equatorial, 0.026
5: C1-C2-C3-C4 137°; C6-C7-C8-S9 -104°; C7-C8-S9-C10 54°; C8-S9-C10-C11 -92°; C1-C2-C17-C18 -168°; C2 on C17 equatorial, 0.065

C[C@H](c1cccc(N(C)CO)c1)c1cnccc1P(C)C:

1: C1-C2-C3-C4 -79°; C6-C7-N8-C9 176°; C7-N8-C10-O11 -83°; N8-C10-O11-H34 -47°; C1-C2-C13-C14 16°, 0.000
2: C1-C2-C3-C4 173°; C6-C7-N8-C9 175°; C7-N8-C10-O11 -82°; N8-C10-O11-H34 -46°; C1-C2-C13-C14 -108°, 0.052
3: C1-C2-C3-C4 143°; C6-C7-N8-C9 -6°; C7-N8-C10-O11 -81°; N8-C10-O11-H34 -46°; C1-C2-C13-C14 53°, 0.114
4: C1-C2-C3-C4 -15°; C6-C7-N8-C9 63°; C7-N8-C10-O11 162°; N8-C10-O11-H34 -56°; C1-C2-C13-C14 67°, 0.123

C[C@H](c1cccc(N)c1)C1CCCC1:

1: C1-C2-C3-C4 121°; C6-C7-N8-H22 -27°; C1-C2-C10-C11 -60°, 0.000
2: C1-C2-C3-C4 -60°; C6-C7-N8-H22 27°; C1-C2-C10-C11 -177°, 0.001
3: C1-C2-C3-C4 118°; C6-C7-N8-H22 157°; C1-C2-C10-C11 179°, 0.041
4: C1-C2-C3-C4 -43°; C6-C7-N8-H22 156°; C1-C2-C10-C11 64°, 0.052
5: C1-C2-C3-C4 138°; C6-C7-N8-H22 155°; C1-C2-C10-C11 -176°, 0.054

C[C@H](c1cccc(NN)c1)[C@H]1CC[C@H]2NCC[C@H]2C1:

1: C1-C2-C3-C4 117°; C6-C7-N8-N9 -158°; C7-N8-N9-H28 -84°; C1-C2-C11-C12 -179°; C2 on C11 equatorial; N15 on C14 axial; C17 on C18 equatorial, 0.000
2: C1-C2-C3-C4 -44°; C6-C7-N8-N9 26°; C7-N8-N9-H28 33°; C1-C2-C11-C12 66°; C2 on C11 equatorial; N15 on C14 axial; C17 on C18 equatorial, 0.025
3: C1-C2-C3-C4 -64°; C6-C7-N8-N9 -25°; C7-N8-N9-H28 -33°; C1-C2-C11-C12 177°, 0.145
4: C1-C2-C3-C4 117°; C6-C7-N8-N9 -157°; C7-N8-N9-H28 -85°; C1-C2-C11-C12 179°, 0.146
5: C1-C2-C3-C4 122°; C6-C7-N8-N9 -157°; C7-N8-N9-H28 33°; C1-C2-C11-C12 -173°; C2 on C11 axial; N15 on C14 equatorial; C17 on C18 axial, 0.165

C[C@H](c1cccc(NN)c1)[C@H]1CC[C@H]2NCC[C@@H]2C1:

1: C1-C2-C3-C4 119°; C6-C7-N8-N9 26°; C7-N8-N9-H28 34°; C1-C2-C11-C12 -177°; C2 on C11 axial; N15 on C14 equatorial; C17 on C18 equatorial, 0.000
2: C1-C2-C3-C4 -60°; C6-C7-N8-N9 159°; C7-N8-N9-H28 -91°; C1-C2-C11-C12 -178°; C2 on C11 axial; N15 on C14 equatorial; C17 on C18 equatorial, 0.047
3: C1-C2-C3-C4 118°; C6-C7-N8-N9 -157°; C7-N8-N9-H28 -85°; C1-C2-C11-C12 -179°, 0.154
4: C1-C2-C3-C4 -62°; C6-C7-N8-N9 24°; C7-N8-N9-H28 34°; C1-C2-C11-C12 -179°, 0.155
5: C1-C2-C3-C4 -46°; C6-C7-N8-N9 24°; C7-N8-N9-H28 -150°; C1-C2-C11-C12 64°; C2 on C11 axial; N15 on C14 equatorial; C17 on C18 equatorial, 0.168